Effects of one substituent, calculated (gas phase, 298.15 K, ±2 kJ/mol):

**Bond dissociation enthalpy**

| substituent | molecule | product | bond dissociation enthalpy (kJ/mol) |
| --- | --- | --- | --- |
| dimethylamino | CC(=O)Oc1ccc(N(C)C)s1 | CC(=O)Oc1c[c]c(N(C)C)s1 + [H] | 483 |
| vinyl | C=Cc1ccc(OC(C)=O)s1 | C=Cc1[c]cc(OC(C)=O)s1 + [H] | 483 |
| 4-chlorophenyl | CC(=O)Oc1ccc(-c2ccc(Cl)cc2)s1 | CC(=O)Oc1c[c]c(-c2ccc(Cl)cc2)s1 + [H] | 480 |
| chloro | CC(=O)Oc1ccc(Cl)s1 | CC(=O)Oc1c[c]c(Cl)s1 + [H] | 489 |
| tert-butyl | CC(=O)Oc1ccc(C(C)(C)C)s1 | CC(=O)Oc1c[c]c(C(C)(C)C)s1 + [H] | 479 |
| methoxy | COc1ccc(OC(C)=O)s1 | COc1[c]cc(OC(C)=O)s1 + [H] | 485 |
| oxiranyl | CC(=O)Oc1ccc(C2CO2)s1 | CC(=O)Oc1c[c]c(C2CO2)s1 + [H] | 481 |
| trimethylsilyl | CC(=O)Oc1ccc([Si](C)(C)C)s1 | CC(=O)Oc1c[c]c([Si](C)(C)C)s1 + [H] | 476 |
| fluoro | CC(=O)Oc1ccc(F)s1 | CC(=O)Oc1c[c]c(F)s1 + [H] | 492 |
| acetoxy | CC(=O)Oc1ccc(OC(C)=O)s1 | CC(=O)Oc1[c]cc(OC(C)=O)s1 + [H] | 486 |
| carbamoyl | CC(=O)Oc1ccc(C(N)=O)s1 | CC(=O)Oc1c[c]c(C(N)=O)s1 + [H] | 477 |
| 4-pyridyl | CC(=O)Oc1ccc(-c2ccncc2)s1 | CC(=O)Oc1c[c]c(-c2ccncc2)s1 + [H] | 480 |

**Deprotonation enthalpy**

| substituent | molecule | product | deprotonation enthalpy (kJ/mol) |
| --- | --- | --- | --- |
| carboxy | O=CN1CCC(C(=O)O)C1 | O=CN1CC[C-](C(=O)O)C1 | 1492 |
| acetyl | CC(=O)C1CCN(C=O)C1 | CC(=O)[C-]1CCN(C=O)C1 | 1488 |
| methoxycarbonyl | COC(=O)C1CCN(C=O)C1 | COC(=O)[C-]1CCN(C=O)C1 | 1506 |
| formyl | O=CC1CCN(C=O)C1 | O=C[C-]1CCN(C=O)C1 | 1475 |
| cyano | N#CC1CCN(C=O)C1 | N#C[C-]1CCN(C=O)C1 | 1513 |
| carbamoyl | NC(=O)C1CCN(C=O)C1 | NC(=O)[C-]1CCN(C=O)C1 | 1521 |
| methylsulfonyl | CS(=O)(=O)C1CCN(C=O)C1 | CS(=O)(=O)[C-]1CCN(C=O)C1 | 1494 |
| nitro | O=CN1CCC([N+](=O)[O-])C1 | O=CN1CC[C-]([N+](=O)[O-])C1 | 1439 |

**Proton affinity**

| substituent | molecule | product | proton affinity (kJ/mol) |
| --- | --- | --- | --- |
| formyl | CS(=O)(=O)c1cc(C=O)on1 | CS(=O)(=O)c1cc(C=O)o[nH+]1 | 796 |
| fluoromethyl | CS(=O)(=O)c1cc(CF)on1 | CS(=O)(=O)c1cc(CF)o[nH+]1 | 820 |
| carbamoyl | CS(=O)(=O)c1cc(C(N)=O)on1 | CS(=O)(=O)c1cc(C(N)=O)o[nH+]1 | 809 |
| methyl | Cc1cc(S(C)(=O)=O)no1 | Cc1cc(S(C)(=O)=O)[nH+]o1 | 840 |
| bromo | CS(=O)(=O)c1cc(Br)on1 | CS(=O)(=O)c1cc(Br)o[nH+]1 | 813 |
| acetamido | CC(=O)Nc1cc(S(C)(=O)=O)no1 | CC(=O)Nc1cc(S(C)(=O)=O)[nH+]o1 | 857 |
| methylthio | CSc1cc(S(C)(=O)=O)no1 | CSc1cc(S(C)(=O)=O)[nH+]o1 | 850 |
| nitro | CS(=O)(=O)c1cc([N+](=O)[O-])on1 | CS(=O)(=O)c1cc([N+](=O)[O-])o[nH+]1 | 763 |
| dimethylamino | CN(C)c1cc(S(C)(=O)=O)no1 | CN(C)c1cc(S(C)(=O)=O)[nH+]o1 | 897 |
| propynyl | CC#Cc1cc(S(C)(=O)=O)no1 | CC#Cc1cc(S(C)(=O)=O)[nH+]o1 | 845 |
| amino | CS(=O)(=O)c1cc(N)on1 | CS(=O)(=O)c1cc(N)o[nH+]1 | 867 |
| H | CS(=O)(=O)c1ccon1 | CS(=O)(=O)c1cco[nH+]1 | 817 |